**Bond strengths (calculated, isolated molecules, 298.15 K, from a machine-learned potential, ±0.02 eV)**

C=C(C)C=CN(C)C:

{"bond": "C-C", "radicals_formed": "C=[C]C + [CH]=CN(C)C", "bond_dissociation_enthalpy_ev": 4.979}
{"bond": "C-H", "radicals_formed": "[CH]=C(C)C=CN(C)C + [H]", "bond_dissociation_enthalpy_ev": 4.887}
{"bond": "C-H", "radicals_formed": "C=C(C)C=[C]N(C)C + [H]", "bond_dissociation_enthalpy_ev": 4.601}
{"bond": "C-H", "radicals_formed": "C=C(C)[C]=CN(C)C + [H]", "bond_dissociation_enthalpy_ev": 4.584}
{"bond": "C-N", "radicals_formed": "[CH]=CC(=C)C + C[N]C", "bond_dissociation_enthalpy_ev": 4.167}
{"bond": "C-C", "radicals_formed": "C=[C]C=CN(C)C + [CH3]", "bond_dissociation_enthalpy_ev": 4.013}
{"bond": "C-H", "radicals_formed": "[CH2]C(=C)C=CN(C)C + [H]", "bond_dissociation_enthalpy_ev": 3.931}
{"bond": "C-H", "radicals_formed": "[CH2]N(C)C=CC(=C)C + [H]", "bond_dissociation_enthalpy_ev": 3.913}
{"bond": "C-N", "radicals_formed": "C=C(C)C=C[N]C + [CH3]", "bond_dissociation_enthalpy_ev": 2.742}

C=C(C)C=COC:

{"bond": "C-C", "radicals_formed": "C=[C]C + [CH]=COC", "bond_dissociation_enthalpy_ev": 4.954}
{"bond": "C-H", "radicals_formed": "[CH]=C(C)C=COC + [H]", "bond_dissociation_enthalpy_ev": 4.888}
{"bond": "C-H", "radicals_formed": "C=C(C)C=[C]OC + [H]", "bond_dissociation_enthalpy_ev": 4.743}
{"bond": "C-H", "radicals_formed": "C=C(C)[C]=COC + [H]", "bond_dissociation_enthalpy_ev": 4.560}
{"bond": "C-O", "radicals_formed": "[CH]=CC(=C)C + C[O]", "bond_dissociation_enthalpy_ev": 4.363}
{"bond": "C-H", "radicals_formed": "[CH2]OC=CC(=C)C + [H]", "bond_dissociation_enthalpy_ev": 4.261}
{"bond": "C-C", "radicals_formed": "C=[C]C=COC + [CH3]", "bond_dissociation_enthalpy_ev": 4.092}
{"bond": "C-H", "radicals_formed": "[CH2]C(=C)C=COC + [H]", "bond_dissociation_enthalpy_ev": 3.943}
{"bond": "C-O", "radicals_formed": "C=C(C)C=C[O] + [CH3]", "bond_dissociation_enthalpy_ev": 2.414}

C=C(C)C=COC(F)(F)F:

{"bond": "C-F", "radicals_formed": "C=C(C)C=CO[C](F)F + [F]", "bond_dissociation_enthalpy_ev": 5.544}
{"bond": "C-C", "radicals_formed": "C=[C]C + [CH]=COC(F)(F)F", "bond_dissociation_enthalpy_ev": 5.063}
{"bond": "C-H", "radicals_formed": "C=C(C)C=[C]OC(F)(F)F + [H]", "bond_dissociation_enthalpy_ev": 4.919}
{"bond": "C-H", "radicals_formed": "[CH]=C(C)C=COC(F)(F)F + [H]", "bond_dissociation_enthalpy_ev": 4.900}
{"bond": "C-O", "radicals_formed": "[CH]=CC(=C)C + [O]C(F)(F)F", "bond_dissociation_enthalpy_ev": 4.752}
{"bond": "C-H", "radicals_formed": "C=C(C)[C]=COC(F)(F)F + [H]", "bond_dissociation_enthalpy_ev": 4.591}
{"bond": "C-C", "radicals_formed": "C=[C]C=COC(F)(F)F + [CH3]", "bond_dissociation_enthalpy_ev": 4.027}
{"bond": "C-H", "radicals_formed": "[CH2]C(=C)C=COC(F)(F)F + [H]", "bond_dissociation_enthalpy_ev": 3.954}
{"bond": "C-O", "radicals_formed": "C=C(C)C=C[O] + F[C](F)F", "bond_dissociation_enthalpy_ev": 3.150}